## Computed conformers of CC(=O)COC(=O)[C@@H](N)OC(C)=O (gas phase, atoms numbered as in the SMILES, hydrogens last, from a machine-learned potential, ±0.1 kcal/mol)

conformer: shape | energy above the lowest (kcal/mol)
1: C1-C2-C4-O5 174°; C2-C4-O5-C6 -73°; C4-O5-C6-O7 -10°; O5-C6-C8-N9 152°; C6-C8-N9-H20 174° | 0.00
2: C1-C2-C4-O5 -172°; C2-C4-O5-C6 71°; C4-O5-C6-O7 7°; O5-C6-C8-N9 88°; C6-C8-N9-H20 -69° | 0.71
3: C1-C2-C4-O5 171°; C2-C4-O5-C6 -71°; C4-O5-C6-O7 -9°; O5-C6-C8-N9 -88°; C6-C8-N9-H20 41° | 1.17
4: C1-C2-C4-O5 170°; C2-C4-O5-C6 -74°; C4-O5-C6-O7 1°; O5-C6-C8-N9 92°; C6-C8-N9-H20 -175° | 2.02